**Geometry, computed (isolated molecules, Å, at the energy minimum)**

CC(=O)[C@@H](F)[C@@]1(C)O[C@H](N)[C@](Cl)(C(=O)N[C@@]2(C)CCC[C@@H]2S)O1, C14H22ClFN2O4S

45
C14H22ClFN2O4S
H 0.7204 -4.7820 -1.1804
H 1.6000 0.8325 -2.0763
C -1.4355 0.1646 3.2908
O 2.2069 -3.1424 -2.4022
H 1.3395 -0.8245 2.5975
H -1.3758 0.6004 4.2858
O -0.1631 -0.9217 -1.3165
C 1.0736 0.1598 2.9858
C -1.3492 -0.2273 -1.1294
H -0.3579 -4.7940 -2.6014
H -2.3460 2.9185 2.2325
C 0.3131 -2.1021 -3.3724
H -0.6787 -3.6644 -1.3038
C 0.3071 -0.7402 -2.6635
H 0.2590 -0.5501 0.7308
H 2.3981 -0.7650 -2.1610
H 0.9830 0.0650 4.0687
O -2.2477 1.3162 0.4515
N -0.4208 0.1070 1.0768
H 1.6898 3.4349 2.5728
C 1.6760 -0.1005 -2.6279
H 2.3453 1.2401 1.6037
C -0.1020 2.2111 2.3337
C -1.4117 0.7404 -2.3232
C 2.0746 1.2633 2.6619
F -0.9783 -2.4962 -3.6304
H -1.3736 2.5048 -1.3369
Cl -2.7558 -1.3478 -1.1581
C 1.2610 2.5153 2.9656
H -1.3832 -0.9216 3.3744
H -0.0576 2.4648 1.2766
N -0.7715 1.9890 -1.9687
H 2.9906 1.1898 3.2450
S -1.3704 3.2561 3.0845
H 0.8419 -2.0065 -4.3209
C 0.1193 -4.1708 -1.8456
C -0.2784 0.6501 2.4335
H 1.1544 2.6293 4.0478
H -2.3921 0.4399 2.8533
H -2.4233 0.8311 -2.7143
C 1.0022 -3.1615 -2.5131
H -0.6497 2.5382 -2.8099
O -0.6497 0.0693 -3.2993
C -1.3839 0.4796 0.2285
H 1.9998 0.1077 -3.6461

Rotational constants (GHz): 0.390, 0.142, 0.131

CSNC(=O)NSC, C3H8N2OS2

16
C3H8N2OS2
H -2.2280 1.2709 2.6096
C -2.4441 0.9873 1.5832
N 0.1450 1.3346 0.8616
S -1.3803 1.8857 0.4395
H -3.4660 1.2729 1.3364
H 1.6494 -0.7963 -2.8645
N 0.0110 -0.5755 -0.4560
C 0.7151 0.1190 0.4981
H 2.7100 -1.0005 -1.4326
S 0.5752 -2.0276 -1.0910
H 2.3986 -2.3692 -2.5221
H -0.7325 -0.0873 -0.9309
H -2.3258 -0.0851 1.4494
H 0.6461 1.7969 1.6025
O 1.7547 -0.2544 0.9930
C 1.9718 -1.4716 -2.0762

Rotational constants (GHz): 2.889, 0.739, 0.680